Computed geometry (isolated molecules, Å, at the energy minimum)

CCO[C@H]1CS[C@@H](C(=O)Nc2csnn2)N1, C8H12N4O2S2

28
CCO[C@H]1CS[C@@H](C(=O)Nc2csnn2)N1 C8H12N4O2S2
H -1.1953 -2.8911 -1.6640
C -0.2147 1.4702 1.2299
O 0.7457 -0.2038 -1.4644
C 0.4640 -1.5879 -1.2974
C 1.9769 0.1850 -0.9344
H -1.0509 -1.5519 -2.8146
N -3.4295 -1.8125 1.9286
N -2.1943 -1.5250 1.6917
H 0.0357 -0.5362 1.2221
H 0.5794 -1.8763 -0.2482
S 1.4165 2.7581 -0.5504
H -3.0821 1.6820 1.9077
H 2.7454 -0.5639 -1.1548
N -0.6395 0.1917 1.3984
C -3.0420 0.6086 1.8882
N 1.8941 0.3289 0.5180
S -4.3475 -0.4315 2.1273
H 2.8207 0.2793 0.9177
H 2.0239 1.6041 -2.5643
C -1.9445 -0.1836 1.6625
H -1.6509 -1.2573 -1.1778
H 1.1864 -2.1709 -1.8790
H 1.7548 2.0208 1.7395
C 2.3344 1.5421 -1.5250
C -0.9457 -1.8369 -1.7699
O -0.9103 2.4527 1.3923
H 3.4066 1.7153 -1.4480
C 1.2627 1.5902 0.8684

Rotational constants (GHz): 0.777, 0.277, 0.226

CCC[C@H](O)CC(F)(F)F, C6H11F3O

21
CCC[C@H](O)CC(F)(F)F C6H11F3O
H -0.4033 0.9156 1.0365
C -0.4141 -0.0525 0.5227
H 0.5154 -0.9593 -1.1667
H 2.3281 -0.3782 0.4339
F -2.6443 -0.8045 2.2405
F -4.1001 -0.4487 0.6920
H -2.1018 0.2736 -0.7896
F -2.9294 1.1842 1.4674
H 3.8914 0.7102 -1.1914
C -1.8370 -0.3560 0.0592
C -2.8794 -0.1059 1.1118
C 1.9571 0.3660 -0.2696
H -1.9066 -1.3992 -0.2455
H 0.1503 0.7509 -1.3708
H 2.5239 1.2055 -2.1850
H 1.9531 1.3227 0.2590
C 0.5307 0.0108 -0.6618
C 2.8744 0.4505 -1.4804
O 0.0761 -1.0653 1.3882
H 2.9101 -0.5030 -2.0077
H -0.4947 -1.1175 2.1573

Rotational constants (GHz): 3.122, 0.542, 0.517

N#C[C@H]1CC(=O)N(C(N)=O)C1, C6H7N3O2

18
N#C[C@H]1CC(=O)N(C(N)=O)C1 C6H7N3O2
O 2.7040 0.2959 0.8791
N 2.5155 -1.5137 -0.4927
H -1.7087 -0.0325 1.4679
H -1.6709 0.4829 -1.5328
C 0.0666 0.9255 0.7160
H 0.4316 0.9966 1.7348
O 0.0268 -1.8332 -1.4976
C -1.4352 0.6095 0.6304
C -1.5619 -0.1821 -0.6748
H 3.5025 -1.6801 -0.4527
H 0.3117 1.8508 0.1941
N 0.6585 -0.2226 0.0404
C 2.0496 -0.4475 0.1804
C -0.2230 -0.8799 -0.7897
C -2.2683 1.8059 0.6801
N -2.9225 2.7586 0.7028
H -2.3773 -0.8981 -0.6879
H 1.9010 -2.0360 -1.0979

Rotational constants (GHz): 2.257, 0.741, 0.571

N#CC/C(Cc1ccccc1)=N\O, C10H10N2O

23
N#CC/C(Cc1ccccc1)=N\O C10H10N2O
C 1.6086 -0.5716 0.7965
N -1.8541 0.1340 -2.1435
H 1.6644 -1.6520 0.7790
H -3.5325 0.7260 -2.6821
H 1.3792 3.2810 0.8768
C -1.3610 -2.2741 0.5160
C 1.4435 2.2022 0.8582
C 2.2235 0.1409 1.8226
H -2.0089 -0.3100 0.7706
N -0.8473 -3.2288 0.9161
C 0.9111 0.0972 -0.2058
C 0.2248 -0.6584 -1.3220
C 0.8298 1.4901 -0.1641
O -3.2329 0.2519 -1.9036
H 0.4997 -1.7128 -1.2736
C -1.9940 -1.0685 -0.0147
C -1.2646 -0.5220 -1.2197
H 0.5280 -0.2693 -2.2927
H 0.2840 2.0132 -0.9395
C 2.1423 1.5273 1.8555
H 2.7629 -0.3895 2.5944
H 2.6201 2.0803 2.6517
H -3.0263 -1.2871 -0.2762

Rotational constants (GHz): 1.198, 0.581, 0.441